Calculated proton affinities (isolated molecules, 298.15 K, from a machine-learned potential, ±0.5 kcal/mol):

c1ncc2c(n1)NC2:

ion formed,atom,proton affinity (kcal/mol)
c1nc2c(c[nH+]1)CN2,N,227.3
c1ncc2c([nH+]1)NC2,N,219.1
c1ncc2c(n1)[NH2+]C2,N,205.2

COCc1ccno1:

ion formed,atom,proton affinity (kcal/mol)
COCc1cc[nH+]o1,N,208.4
C[OH+]Cc1ccno1,O,188.5

C#CCNCC1CC1:

ion formed,atom,proton affinity (kcal/mol)
C#CC[NH2+]CC1CC1,N,224.2

COC(O)C=CCF:

ion formed,atom,proton affinity (kcal/mol)
C[OH+]C(O)C=CCF,O,195.6

CC(=O)CCSCCO:

ion formed,atom,proton affinity (kcal/mol)
CC(=[OH+])CCSCCO,O,213.2
CC(=O)CCSCC[OH2+],O,211.7
CC(=O)CC[SH+]CCO,S,204.7

NCC1C=CCC=C1:

ion formed,atom,proton affinity (kcal/mol)
[NH3+]CC1C=CCC=C1,N,225.5

C=CCC(=O)NCC=O:

ion formed,atom,proton affinity (kcal/mol)
C=CCC(=[OH+])NCC=O,O,214.6

Nc1cc(CO)ccn1:

ion formed,atom,proton affinity (kcal/mol)
Nc1cc(CO)cc[nH+]1,N,231.4
[NH3+]c1cc(CO)ccn1,N,212.3
Nc1cc(C[OH2+])ccn1,O,187.7

C#COc1cnc(O)s1:

ion formed,atom,proton affinity (kcal/mol)
C#COc1c[nH+]c(O)s1,N,210.8
C#C[OH+]c1cnc(O)s1,O,154.8

Fc1cn[nH]c1Br:

ion formed,atom,proton affinity (kcal/mol)
Fc1c[nH+][nH]c1Br,N,204.5

C=CCC(N)CC(N)=O:

ion formed,atom,proton affinity (kcal/mol)
C=CCC([NH3+])CC(N)=O,N,232.9

CS(=O)(=O)OCO:

ion formed,atom,proton affinity (kcal/mol)
CS(=O)(=[OH+])OCO,O,189.4
CS(=O)(=O)OC[OH2+],O,182.7